## Enthalpies of isomers (calculated, isolated molecules, 298.15 K)

### C8H9F3O2 (±2 kJ/mol)

isomer	ΔH relative to the lowest isomer listed (kJ/mol)
COC(=O)C1=CCC[C@@H]1C(F)(F)F	0
C=C[C@@H](O/C=C\[C@H]1CO1)C(F)(F)F	278

### C6H11NO (±0.8 kJ/mol)

isomer	ΔH relative to the lowest isomer listed (kJ/mol)
CN(C)/C=C\CC=O	16
CN(C)/C=C/CC=O	0

### C17H26N2O4 (±1.4 kJ/mol)

isomer	ΔH relative to the lowest isomer listed (kJ/mol)
C#CCN[C@@H]1[C@@H]2[C@H](O)C[C@@H]2[C@@](/C=N\O)(C(C)=O)C[C@]1(C)CCO	13
C#CCN[C@@H]1[C@@H]2[C@H](O)C[C@@H]2[C@](/C=N/O)(C(C)=O)C[C@@]1(C)CCO	0
C#CCN[C@@H]1[C@@H]2[C@H](O)C[C@@H]2[C@](/C=N/O)(C(C)=O)C[C@]1(C)CCO	8
C#CCN[C@@H]1[C@@H]2[C@@H](O)C[C@@H]2[C@@](/C=N/O)(C(C)=O)C[C@]1(C)CCO	8